Heats of reaction, calculated (gas phase, 298.15 K, from a machine-learned potential, ±0.02 eV)

reaction: type, ΔH (eV), ΔG (eV), log10 K
COC(=O)OCCO + C (methane) = CCOC(=O)OC + CO (methanol): exchange of groups with methane, 0.244, 0.131, -2.2
COC(=O)OCCO + C (methane) = CCO (ethanol) + COC(=O)OC (dimethyl carbonate): exchange of groups with methane, 0.244, 0.148, -2.5
CC(=O)C=C(O)CO = CC(=O)C=C(O)C=O + [H][H] (hydrogen): loss of hydrogen from the alcohol, 0.851, 0.483, -8.2
CC(=O)C=C(O)CO + C=CC=C (1,3-butadiene) = CC(=O)C1CC=CCC1(O)CO: Diels-Alder reaction with 1,3-butadiene, -1.248, -0.555, 9.4